Calculated conformers (isolated molecules, atoms numbered as in the SMILES, hydrogens last, machine-learned potential, ±0.4 kJ/mol):

CO/C(C)=N\CC=O:

conformer	shape	relative energy (kJ/mol)
1	C1-O2-C3-C4 27°; C3-N5-C6-C7 69°; N5-C6-C7-O8 -8°	0.00
2	C1-O2-C3-C4 -4°; C3-N5-C6-C7 -177°; N5-C6-C7-O8 171°	0.49
3	C1-O2-C3-C4 1°; C3-N5-C6-C7 67°; N5-C6-C7-O8 -173°	2.76
4	C1-O2-C3-C4 0°; C3-N5-C6-C7 -180°; N5-C6-C7-O8 0°	10.54

CSC(=C=O)CC1CCC1:

conformer	shape	relative energy (kJ/mol)
1	C1-S2-C3-C4 100°; S2-C3-C6-C7 -66°; C3-C6-C7-C8 -174°	0.00
2	C1-S2-C3-C4 93°; S2-C3-C6-C7 66°; C3-C6-C7-C8 171°	0.06
3	C1-S2-C3-C4 98°; S2-C3-C6-C7 -71°; C3-C6-C7-C8 71°	3.18
4	C1-S2-C3-C4 97°; S2-C3-C6-C7 -88°; C3-C6-C7-C8 47°	4.23

CC(C)(C)[C@@H]1OCOO1:

conformer	shape	relative energy (kJ/mol)
1	C1-C2-C5-O6 -63°	0.00
2	C1-C2-C5-O6 -178°	3.04

O=C(Cc1ccccc1)C(=O)c1ccc(F)cc1:

conformer	shape	relative energy (kJ/mol)
1	O1-C2-C3-C4 112°; C2-C3-C4-C5 -82°; O1-C2-C10-O11 132°; C2-C10-C12-C13 -10°	0.00
2	O1-C2-C3-C4 113°; C2-C3-C4-C5 96°; O1-C2-C10-O11 130°; C2-C10-C12-C13 -10°	0.04
3	O1-C2-C3-C4 113°; C2-C3-C4-C5 -79°; O1-C2-C10-O11 134°; C2-C10-C12-C13 172°	0.06

O=C(c1ccncn1)[C@@H](CCC1CCCC1)c1ccon1:

conformer	shape	relative energy (kJ/mol)
1	O1-C2-C3-C4 -8°; O1-C2-C9-C10 -48°; C2-C9-C10-C11 -61°; C9-C10-C11-C12 -56°; C10-C11-C12-C13 -176°	0.00
2	O1-C2-C3-C4 -18°; O1-C2-C9-C10 -2°; C2-C9-C10-C11 73°; C9-C10-C11-C12 -175°; C10-C11-C12-C13 64°	1.77
3	O1-C2-C3-C4 2°; O1-C2-C9-C10 -100°; C2-C9-C10-C11 62°; C9-C10-C11-C12 179°; C10-C11-C12-C13 -179°	1.87
4	O1-C2-C3-C4 -8°; O1-C2-C9-C10 -31°; C2-C9-C10-C11 -176°; C9-C10-C11-C12 -177°; C10-C11-C12-C13 180°	2.06
5	O1-C2-C3-C4 -5°; O1-C2-C9-C10 -47°; C2-C9-C10-C11 -60°; C9-C10-C11-C12 -53°; C10-C11-C12-C13 -59°	3.54

Oc1cnc(O)nn1:

conformer	shape	relative energy (kJ/mol)
1	H9-O1-C2-C3 180°; N4-C5-O6-H11 -180°	0.00
2	H9-O1-C2-C3 180°; N4-C5-O6-H11 1°	4.60
3	H9-O1-C2-C3 -1°; N4-C5-O6-H11 -180°	22.34
4	H9-O1-C2-C3 0°; N4-C5-O6-H11 1°	28.22